Calculated tautomers (isolated molecules, 298.15 K, machine-learned potential, ±0.016 eV):

{"tautomer_a": "CCN=C(O)CN(C)C", "tautomer_b": "CCNC(=O)CN(C)C", "delta_h_a_to_b_ev": -0.576, "delta_g_a_to_b_ev": -0.588}
{"tautomer_a": "CCNC(O)=CN(C)C", "tautomer_b": "CCNC(=O)CN(C)C", "delta_h_a_to_b_ev": -0.963, "delta_g_a_to_b_ev": -0.960}
{"tautomer_a": "CC(C)(O)C=C(O)O", "tautomer_b": "CC(C)(O)CC(=O)O", "delta_h_a_to_b_ev": -1.051, "delta_g_a_to_b_ev": -1.021}
{"tautomer_a": "C=C(O)N=CC(N)=O", "tautomer_b": "CC(=O)N=CC(N)=O", "delta_h_a_to_b_ev": -0.564, "delta_g_a_to_b_ev": -0.602}
{"tautomer_a": "C=C(O)N=CC(=N)O", "tautomer_b": "CC(=O)N=CC(N)=O", "delta_h_a_to_b_ev": -1.016, "delta_g_a_to_b_ev": -1.086}
{"tautomer_a": "CC(=O)N=CC(=N)O", "tautomer_b": "CC(=O)N=CC(N)=O", "delta_h_a_to_b_ev": -0.551, "delta_g_a_to_b_ev": -0.570}
{"tautomer_a": "CC(CCl)=C(O)OO", "tautomer_b": "CC(CCl)C(=O)OO", "delta_h_a_to_b_ev": -1.035, "delta_g_a_to_b_ev": -0.992}
{"tautomer_a": "OB(O)N=C(O)O", "tautomer_b": "O=C(O)NB(O)O", "delta_h_a_to_b_ev": -0.996, "delta_g_a_to_b_ev": -0.989}
{"tautomer_a": "CS(=O)(=O)C1=CC1=CO", "tautomer_b": "CS(=O)(=O)C1=CC1C=O", "delta_h_a_to_b_ev": -0.844, "delta_g_a_to_b_ev": -0.828}